Conformers, calculated (gas phase, atoms numbered as in the SMILES, hydrogens last, from a machine-learned potential, ±0.1 kcal/mol)

COc1cccc([Si](C)(C)C)c1NN

conformer: shape | relative energy (kcal/mol)
1: C1-O2-C3-C4 2°; C6-C7-Si8-C9 6°; C7-C12-N13-N14 107°; C12-N13-N14-H31 39° | 0.00
2: C1-O2-C3-C4 0°; C6-C7-Si8-C9 -19°; C7-C12-N13-N14 45°; C12-N13-N14-H31 -157° | 0.51
3: C1-O2-C3-C4 0°; C6-C7-Si8-C9 96°; C7-C12-N13-N14 46°; C12-N13-N14-H31 -158° | 0.56
4: C1-O2-C3-C4 0°; C6-C7-Si8-C9 16°; C7-C12-N13-N14 -50°; C12-N13-N14-H31 94° | 0.78
5: C1-O2-C3-C4 101°; C6-C7-Si8-C9 0°; C7-C12-N13-N14 117°; C12-N13-N14-H31 79° | 2.03

COc1cccc([Si](C)(C)CC(=O)Nc2cnncn2)c1

1: C1-O2-C3-C4 3°; C6-C7-Si8-C9 162°; C7-Si8-C11-C12 -38°; Si8-C11-C12-O13 -78°; C11-C12-N14-C15 -153° | 0.00
2: C1-O2-C3-C4 -179°; C6-C7-Si8-C9 -30°; C7-Si8-C11-C12 58°; Si8-C11-C12-O13 87°; C11-C12-N14-C15 161° | 0.41
3: C1-O2-C3-C4 3°; C6-C7-Si8-C9 151°; C7-Si8-C11-C12 42°; Si8-C11-C12-O13 78°; C11-C12-N14-C15 156° | 1.19
4: C1-O2-C3-C4 2°; C6-C7-Si8-C9 138°; C7-Si8-C11-C12 58°; Si8-C11-C12-O13 92°; C11-C12-N14-C15 170° | 1.80

COc1cccc([Si](C)(C)C/C=N\O)c1

1: C1-O2-C3-C4 179°; C6-C7-Si8-C9 -175°; C7-Si8-C11-C12 60°; Si8-C11-C12-N13 94°; C12-N13-O14-H31 177° | 0.00
2: C1-O2-C3-C4 -180°; C6-C7-Si8-C9 153°; C7-Si8-C11-C12 59°; Si8-C11-C12-N13 93°; C12-N13-O14-H31 178° | 0.14
3: C1-O2-C3-C4 0°; C6-C7-Si8-C9 170°; C7-Si8-C11-C12 -62°; Si8-C11-C12-N13 -93°; C12-N13-O14-H31 -178° | 0.19
4: C1-O2-C3-C4 1°; C6-C7-Si8-C9 -135°; C7-Si8-C11-C12 -60°; Si8-C11-C12-N13 -94°; C12-N13-O14-H31 -177° | 0.20
5: C1-O2-C3-C4 1°; C6-C7-Si8-C9 -21°; C7-Si8-C11-C12 60°; Si8-C11-C12-N13 92°; C12-N13-O14-H31 178° | 0.23

COc1cccc2c(Br)cc(CC(C)C)c([C@@](N)(Cl)OC)c12

1: C1-O2-C3-C4 23°; C10-C11-C12-C13 57°; C11-C12-C13-C14 -178°; C11-C16-C17-N18 92°; C16-C17-N18-H39 -179° | 0.00
2: C1-O2-C3-C4 90°; C10-C11-C12-C13 -57°; C11-C12-C13-C14 -58°; C11-C16-C17-N18 155°; C16-C17-N18-H39 65° | 2.87
3: C1-O2-C3-C4 6°; C10-C11-C12-C13 -58°; C11-C12-C13-C14 -61°; C11-C16-C17-N18 151°; C16-C17-N18-H39 -53° | 3.40
4: C1-O2-C3-C4 10°; C10-C11-C12-C13 78°; C11-C12-C13-C14 173°; C11-C16-C17-N18 151°; C16-C17-N18-H39 -174° | 4.17
5: C1-O2-C3-C4 -9°; C10-C11-C12-C13 -62°; C11-C12-C13-C14 -62°; C11-C16-C17-N18 -80°; C16-C17-N18-H39 -62° | 4.53